# Conformers of OC1(C(F)F)CCC1 (calculated, gas phase, atoms numbered as in the SMILES, hydrogens last, ±0.1 kcal/mol)

conformer	shape	energy above the lowest (kcal/mol)
1	H9-O1-C2-C3 -58°; O1-C2-C3-F4 179°	0.00
2	H9-O1-C2-C3 48°; O1-C2-C3-F4 61°	0.86